Calculated geometry and vibrations of CC(=O)CCC(=O)NCCC(=O)O, C8H13NO4 (isolated molecules, Å, at the energy minimum):

26
C8H13NO4
C -1.149 0.662 2.448
O -2.165 1.532 2.319
C -1.492 -0.691 1.895
H -0.619 -2.633 1.632
H 2.696 -1.251 -1.076
H 2.107 0.617 -2.626
C 1.910 -0.546 -0.807
C 0.823 -1.314 -0.082
C -0.327 -1.662 2.021
H 1.308 -0.414 1.661
O -0.079 1.339 -0.610
H -2.375 -1.061 2.419
N 0.826 -1.206 1.270
O -0.100 0.963 2.964
C 0.221 1.060 -1.753
H 0.936 -0.684 -2.722
H -1.063 0.848 -3.431
C 1.337 0.087 -2.062
C -0.508 1.644 -2.932
O 0.015 -2.000 -0.691
H 0.199 2.048 -3.657
H -0.032 -1.771 3.062
H -1.195 2.416 -2.603
H -1.770 -0.568 0.848
H 2.343 0.212 -0.155
H -1.846 2.374 2.667

Vibrational wavenumbers, cm⁻¹: 25, 36, 48, 59, 76, 101, 111, 141, 196, 228, 280, 315, 339, 403, 453, 460, 496, 524, 577, 606, 630, 645, 671, 687, 779, 802, 856, 898, 930, 944, 997, 1009, 1034, 1070, 1091, 1130, 1178, 1189, 1211, 1234, 1258, 1273, 1298, 1335, 1382, 1396, 1407, 1414, 1431, 1445, 1461, 1472, 1474, 1480, 1486, 1554, 1739, 1767, 1804, 3043, 3048, 3063, 3063, 3088, 3093, 3113, 3115, 3117, 3147, 3165, 3624, 3773
Zero-point energy: 134.1 kcal/mol
Entropy at 298.15 K (vibrations below 60 cm^-1 counted as 60): 504.3 J/(mol K)
Rotational constants (GHz): 1.063, 0.585, 0.450